Conformers of COC(=O)[C@]1(C(=O)[C@H]2C[C@@H](C)CC[C@@H]([N+](=O)[O-])N2)CCSC1 (calculated, isolated molecules, atoms numbered as in the SMILES, hydrogens last, from a machine-learned potential, ±0.4 kJ/mol)

| conformer | shape | ΔE (kJ/mol) |
| --- | --- | --- |
| 1 | C1-O2-C3-O4 -4°; O2-C3-C5-C6 -149°; C3-C5-C6-O7 -121°; C5-C6-C8-C9 -156°; C13-C14-N15-O16 88°; hydrogen bond N18-H···O4 2.30 Å | 0.0 |
| 2 | C1-O2-C3-O4 3°; O2-C3-C5-C6 -82°; C3-C5-C6-O7 134°; C5-C6-C8-C9 102°; C13-C14-N15-O16 81° | 8.7 |
| 3 | C1-O2-C3-O4 -1°; O2-C3-C5-C6 99°; C3-C5-C6-O7 -126°; C5-C6-C8-C9 -98°; C13-C14-N15-O16 92°; hydrogen bond N18-H···O4 2.03 Å | 9.9 |
| 4 | C1-O2-C3-O4 -3°; O2-C3-C5-C6 -80°; C3-C5-C6-O7 -1°; C5-C6-C8-C9 123°; C13-C14-N15-O16 -94° | 12.4 |
| 5 | C1-O2-C3-O4 -1°; O2-C3-C5-C6 87°; C3-C5-C6-O7 -133°; C5-C6-C8-C9 -88°; C13-C14-N15-O16 99°; hydrogen bond N18-H···O4 2.25 Å | 12.6 |